Enthalpies of isomers of C20H24O2S, computed (gas phase, 298.15 K, ±1.4 kJ/mol):

isomer: relative enthalpy (kJ/mol)
O=C(Oc1ccc2c(c1)CCC2)[C@@H]1C[C@@H]2[C@H]3CCSC[C@H]3[C@H]2C1: 76
O=C(Oc1ccc2c(c1)CCC2)[C@@H]1C[C@@H]2[C@@H]3CCSC[C@@H]3[C@@H]2C1: 11
O=C(Oc1ccc2c(c1)CCC2)[C@@H]1C[C@@H]2[C@@H]3CCSC[C@H]3[C@@H]2C1: 10
O=C(Oc1ccc2c(c1)CCC2)[C@@H]1C[C@@H]2[C@H]3CCSC[C@H]3[C@@H]2C1: 0